## Computed conformers (gas phase, atoms numbered as in the SMILES, hydrogens last, ±0.004 eV)

### CC[C@@H](Cl)CC[S@](C)=O

conformer,shape,relative energy (eV)
1,C1-C2-C3-Cl4 63°; C2-C3-C5-C6 178°; C3-C5-C6-S7 -173°; C5-C6-S7-C8 175°,0.000
2,C1-C2-C3-Cl4 63°; C2-C3-C5-C6 179°; C3-C5-C6-S7 -68°; C5-C6-S7-C8 99°,0.034
3,C1-C2-C3-Cl4 171°; C2-C3-C5-C6 172°; C3-C5-C6-S7 -83°; C5-C6-S7-C8 169°,0.037
4,C1-C2-C3-Cl4 174°; C2-C3-C5-C6 -62°; C3-C5-C6-S7 84°; C5-C6-S7-C8 168°,0.052

### COC(CSC)OC

conformer,shape,relative energy (eV)
1,C1-O2-C3-C4 -60°; O2-C3-C4-S5 -164°; C3-C4-S5-C6 -84°; O2-C3-O7-C8 65°,0.000
2,C1-O2-C3-C4 -57°; O2-C3-C4-S5 -52°; C3-C4-S5-C6 -171°; O2-C3-O7-C8 63°,0.026
3,C1-O2-C3-C4 171°; O2-C3-C4-S5 173°; C3-C4-S5-C6 60°; O2-C3-O7-C8 -65°,0.029
4,C1-O2-C3-C4 178°; O2-C3-C4-S5 -174°; C3-C4-S5-C6 -85°; O2-C3-O7-C8 120°,0.043
5,C1-O2-C3-C4 171°; O2-C3-C4-S5 -64°; C3-C4-S5-C6 -162°; O2-C3-O7-C8 -61°,0.070

### OCC[C@@H](Br)CCCl

conformer,shape,relative energy (eV)
1,H9-O1-C2-C3 -84°; O1-C2-C3-C4 52°; C2-C3-C4-Br5 56°; C3-C4-C6-C7 176°; C4-C6-C7-Cl8 -61°,0.000
2,H9-O1-C2-C3 179°; O1-C2-C3-C4 -74°; C2-C3-C4-Br5 -66°; C3-C4-C6-C7 57°; C4-C6-C7-Cl8 58°,0.040
3,H9-O1-C2-C3 -180°; O1-C2-C3-C4 -72°; C2-C3-C4-Br5 -64°; C3-C4-C6-C7 172°; C4-C6-C7-Cl8 -62°,0.042
4,H9-O1-C2-C3 178°; O1-C2-C3-C4 -57°; C2-C3-C4-Br5 173°; C3-C4-C6-C7 177°; C4-C6-C7-Cl8 -63°,0.055
5,H9-O1-C2-C3 -171°; O1-C2-C3-C4 61°; C2-C3-C4-Br5 67°; C3-C4-C6-C7 71°; C4-C6-C7-Cl8 177°,0.079

### Cc1ccc(CC(=O)OCC(C)C)cc1

conformer,shape,relative energy (eV)
1,C4-C5-C6-C7 100°; C5-C6-C7-O8 102°; C6-C7-O9-C10 171°; C7-O9-C10-C11 -79°; O9-C10-C11-C12 -55°,0.000
2,C4-C5-C6-C7 -79°; C5-C6-C7-O8 98°; C6-C7-O9-C10 171°; C7-O9-C10-C11 -81°; O9-C10-C11-C12 -58°,0.001
3,C4-C5-C6-C7 -83°; C5-C6-C7-O8 98°; C6-C7-O9-C10 171°; C7-O9-C10-C11 -103°; O9-C10-C11-C12 64°,0.010
4,C4-C5-C6-C7 -81°; C5-C6-C7-O8 114°; C6-C7-O9-C10 176°; C7-O9-C10-C11 -166°; O9-C10-C11-C12 64°,0.039
5,C4-C5-C6-C7 100°; C5-C6-C7-O8 102°; C6-C7-O9-C10 177°; C7-O9-C10-C11 -176°; O9-C10-C11-C12 -60°,0.041